Geometry (calculated, isolated molecules, Å, at the energy minimum)

25
C8H10F2N2O2S
N -0.54 1.47 0.75
H -1.27 -1.27 1.75
C -2.36 -2.03 -0.05
O -2.35 0.87 -0.81
H 3.44 0.29 -1.35
O -2.78 1.08 1.64
C 1.77 0.67 0.10
H -3.12 -1.64 -0.71
N 0.41 1.48 -1.45
H -0.45 1.80 -1.87
F 1.77 -1.04 1.71
S -1.96 0.66 0.56
C 2.44 0.63 -1.16
H 1.67 1.25 -3.16
C 1.57 1.12 -2.10
H -0.26 1.56 1.72
H -0.18 -2.48 -0.15
C 0.52 1.20 -0.13
C -0.94 -1.76 -0.41
H -2.61 -2.95 0.45
C 2.28 0.19 1.39
C -1.57 -1.03 0.74
F 1.89 1.02 2.41
H -0.75 -1.19 -1.31
H 3.37 0.11 1.43
SMILES: O=S(=O)(Nc1[nH]ccc1C(F)F)C1CC1

24
C10H12O2
C -0.40 0.07 0.87
H -1.76 0.67 -0.70
H 0.69 -0.51 2.61
O 0.01 2.12 -2.55
H 1.52 -2.27 -2.15
C 2.02 -0.18 -1.84
H -3.51 0.22 3.17
C -0.28 -0.24 2.23
H 3.25 -1.94 -2.10
C 2.29 -1.67 -1.66
C -1.64 0.43 0.34
O 0.76 -0.01 0.15
C -2.64 0.18 2.53
C -1.40 -0.18 3.05
H -3.71 0.76 0.77
H -0.13 -0.35 -1.70
C 0.45 1.70 -1.51
C 0.68 0.23 -1.24
H -1.30 -0.43 4.10
C -2.75 0.48 1.18
H 0.74 2.38 -0.68
H 1.99 0.08 -2.90
H 2.80 0.41 -1.38
H 2.31 -1.93 -0.60
SMILES: CC[C@H](C=O)Oc1ccccc1

26
C10H14N2
C 1.32 0.43 1.07
C -0.80 -1.83 -1.01
C -1.38 -0.52 -1.45
C -0.80 1.88 -0.47
H -1.13 2.39 -1.38
C 0.06 -0.25 0.54
N -0.96 -3.15 -1.32
H -1.64 1.90 0.23
C 0.03 -1.66 0.06
H -1.41 -0.38 -2.53
H -0.07 -4.84 -0.38
C 0.99 1.90 1.34
H -2.40 -0.39 -1.07
C 0.41 2.61 0.12
H 1.18 2.68 -0.65
H 1.88 2.42 1.69
C -0.22 -3.78 -0.43
H 2.12 0.35 0.33
N 0.39 -2.92 0.45
H 0.14 3.64 0.39
H -0.72 -0.12 1.30
H 1.02 -3.19 1.19
C -0.40 0.45 -0.76
H 0.26 1.94 2.16
H 1.67 -0.05 1.99
H 0.49 0.48 -1.40
SMILES: c1nc2c([nH]1)[C@H]1CCCC[C@@H]1C2

33
C14H16O3
H -3.95 -1.35 -1.51
H 0.79 3.78 0.81
H 1.12 1.26 4.42
C 1.75 2.13 4.24
C 1.61 0.09 -1.93
H -2.55 -1.51 0.61
H 1.61 2.86 5.04
C -2.66 -2.31 -0.10
H 0.87 2.64 -1.39
C 1.58 0.78 -0.59
H 2.80 1.82 4.22
H 2.27 -0.91 0.53
O -2.45 -0.48 -3.28
H -1.69 0.04 -3.65
C 1.16 2.11 -0.49
C -1.99 -1.06 -2.18
H -2.59 -4.40 -0.41
H -2.24 -3.82 1.31
C -3.02 -1.91 -1.50
C -0.71 -0.90 -1.75
C 0.21 -0.07 -2.48
H -0.39 -1.39 -0.85
H 2.06 -0.90 -1.82
O -0.11 0.53 -3.52
C 1.90 0.75 1.82
C -2.48 -3.57 0.29
H -3.19 -2.80 -2.12
O 1.39 2.79 3.05
H 2.19 0.65 -2.65
C 1.94 0.12 0.58
H 2.19 0.21 2.70
C 1.48 2.08 1.89
C 1.11 2.75 0.73
SMILES: C=CC/C(O)=C/C(=O)Cc1ccc(OC)cc1